## Bonds broken and formed, calculated (gas phase, 298.15 K, bond dissociation enthalpies in kcal/mol, ±0.7 kcal/mol)

CC(=O)Oc1cccc2ccc([N+](=O)[O-])cc12 + ammonia (N) → Nc1cccc2ccc([N+](=O)[O-])cc12 + acetic acid (CC(=O)O)
Broken: C-O in CC(=O)Oc1cccc2ccc([N+](=O)[O-])cc12 100.6, N-H in ammonia (N) 107.2
Formed: C-N in Nc1cccc2ccc([N+](=O)[O-])cc12 105.1, O-H in acetic acid (CC(=O)O) 109.3
ΔH = 207.8 - 214.4 = -6.6 kcal/mol